## Interaction energies (calculated, gas phase, molecules kept rigid in the shapes that they have in contact, zero with the same shapes far apart, ±0.4 kJ/mol)

### hydroxylamine (NO) and glyoxal (O=CC=O), N···C

{"distance_angstrom": 2.27, "interaction_energy_kj_per_mol": -11}
{"distance_angstrom": 2.47, "interaction_energy_kj_per_mol": -27}
{"distance_angstrom": 2.67, "interaction_energy_kj_per_mol": -31}
{"distance_angstrom": 2.87, "interaction_energy_kj_per_mol": -29}
{"distance_angstrom": 3.07, "interaction_energy_kj_per_mol": -25}
{"distance_angstrom": 3.37, "interaction_energy_kj_per_mol": -19}
{"distance_angstrom": 3.67, "interaction_energy_kj_per_mol": -13}
{"distance_angstrom": 4.17, "interaction_energy_kj_per_mol": -7}
{"distance_angstrom": 4.67, "interaction_energy_kj_per_mol": -4}
{"distance_angstrom": 5.67, "interaction_energy_kj_per_mol": -1}
{"distance_angstrom": 6.67, "interaction_energy_kj_per_mol": -1}
{"distance_angstrom": 8.67, "interaction_energy_kj_per_mol": 0}

### C/C=C/CF and hydrogen bromide (Br), F···Br

{"distance_angstrom": 3.07, "interaction_energy_kj_per_mol": -10}
{"distance_angstrom": 3.27, "interaction_energy_kj_per_mol": -17}
{"distance_angstrom": 3.47, "interaction_energy_kj_per_mol": -18}
{"distance_angstrom": 3.67, "interaction_energy_kj_per_mol": -17}
{"distance_angstrom": 3.87, "interaction_energy_kj_per_mol": -15}
{"distance_angstrom": 4.17, "interaction_energy_kj_per_mol": -12}
{"distance_angstrom": 4.47, "interaction_energy_kj_per_mol": -10}
{"distance_angstrom": 4.97, "interaction_energy_kj_per_mol": -6}
{"distance_angstrom": 5.47, "interaction_energy_kj_per_mol": -4}
{"distance_angstrom": 6.47, "interaction_energy_kj_per_mol": -2}
{"distance_angstrom": 7.47, "interaction_energy_kj_per_mol": -1}
{"distance_angstrom": 9.47, "interaction_energy_kj_per_mol": 0}

### CBC and phenol (Oc1ccccc1), B···O

{"distance_angstrom": 1.55, "interaction_energy_kj_per_mol": 4}
{"distance_angstrom": 1.75, "interaction_energy_kj_per_mol": -38}
{"distance_angstrom": 1.95, "interaction_energy_kj_per_mol": -46}
{"distance_angstrom": 2.15, "interaction_energy_kj_per_mol": -42}
{"distance_angstrom": 2.35, "interaction_energy_kj_per_mol": -36}
{"distance_angstrom": 2.65, "interaction_energy_kj_per_mol": -26}
{"distance_angstrom": 2.95, "interaction_energy_kj_per_mol": -18}
{"distance_angstrom": 3.45, "interaction_energy_kj_per_mol": -10}
{"distance_angstrom": 3.95, "interaction_energy_kj_per_mol": -5}
{"distance_angstrom": 4.95, "interaction_energy_kj_per_mol": -2}
{"distance_angstrom": 5.95, "interaction_energy_kj_per_mol": -1}
{"distance_angstrom": 7.95, "interaction_energy_kj_per_mol": 0}

### 2-hydroxypyridine (Oc1ccccn1) and hydrogen peroxide (OO), N···H

{"distance_angstrom": 1.40, "interaction_energy_kj_per_mol": -9}
{"distance_angstrom": 1.60, "interaction_energy_kj_per_mol": -50}
{"distance_angstrom": 1.80, "interaction_energy_kj_per_mol": -58}
{"distance_angstrom": 2.00, "interaction_energy_kj_per_mol": -54}
{"distance_angstrom": 2.20, "interaction_energy_kj_per_mol": -45}
{"distance_angstrom": 2.50, "interaction_energy_kj_per_mol": -32}
{"distance_angstrom": 2.80, "interaction_energy_kj_per_mol": -22}
{"distance_angstrom": 3.30, "interaction_energy_kj_per_mol": -12}
{"distance_angstrom": 3.80, "interaction_energy_kj_per_mol": -6}
{"distance_angstrom": 4.80, "interaction_energy_kj_per_mol": -2}
{"distance_angstrom": 5.80, "interaction_energy_kj_per_mol": -1}
{"distance_angstrom": 7.80, "interaction_energy_kj_per_mol": 0}